Reaction enthalpies from bond strengths (computed, gas phase, 298.15 K, bond dissociation enthalpies in kJ/mol, ±2 kJ/mol):

CC(=O)c1cccc(C(C)(C)C)c1F + Cl -> CC(=O)c1cccc(C(C)(C)C)c1Cl + F; broken C-F in CC(=O)c1cccc(C(C)(C)C)c1F 506.5, Cl-H in Cl 431.1; formed C-Cl in CC(=O)c1cccc(C(C)(C)C)c1Cl 358.8, F-H in F 570.3; ΔH 937.6 - 929.1 = 8.5 kJ/mol

C#CC=CCC(F)(F)F + OO -> C#CC=CCO + OC(F)(F)F; broken C-C in C#CC=CCC(F)(F)F 344.1, O-O in OO 209.5; formed C-O in C#CC=CCO 313.2, C-O in OC(F)(F)F 479.6; ΔH 553.6 - 792.8 = -239.2 kJ/mol